Bond dissociation enthalpies of C#CCCN=C(C)OC, calculated (isolated molecules, 298.15 K, ±2 kJ/mol)

| bond | radicals formed | bond dissociation enthalpy (kJ/mol) |
| --- | --- | --- |
| C-H | [C]#CCCN=C(C)OC + [H] | 557 |
| C-C | [C]#C + [CH2]CN=C(C)OC | 529 |
| C-H | C#CCCN=C(C)O[CH2] + [H] | 414 |
| C-O | C#CCCN=[C]C + C[O] | 404 |
| C-H | C#CCCN=C([CH2])OC + [H] | 400 |
| C-C | C#CCCN=[C]OC + [CH3] | 400 |
| C-H | C#C[CH]CN=C(C)OC + [H] | 378 |
| C-H | C#CC[CH]N=C(C)OC + [H] | 371 |
| C-N | C#CC[CH2] + COC(C)=[N] | 341 |
| C-O | C#CCCN=C(C)[O] + [CH3] | 304 |
| C-C | C#C[CH2] + [CH2]N=C(C)OC | 287 |